# Electron affinities of radicals, computed (isolated molecules, 298.15 K, ±0.5 kcal/mol)

radical: anion | electron affinity (kcal/mol)
- [O]C(=O)CN=CCS: O=C([O-])CN=CCS | 88.7
- O=C(O)[CH]N=CCS: O=C(O)[CH-]N=CCS | 52.1
- O=C(O)CN=CC[S]: O=C(O)CN=CC[S-] | 66.3
- O=C[CH]C=NCC(=O)O: O=C[CH-]C=NCC(=O)O | 74.2
- O=CCC=N[CH]C(=O)O: O=CCC=N[CH-]C(=O)O | 55.1
- [O]C(=O)CN=CCC=O: O=CCC=NCC(=O)[O-] | 88.4
- O=C[CH]C=NCC1CC1: O=C[CH-]C=NCC1CC1 | 56.6
- O=C[CH]C=NCO: O=C[CH-]C=NCO | 61.7
- [O]CN=CCC=O: O=CCC=NC[O-] | 58.7
- O=C[CH]C=NCS: O=C[CH-]C=NCS | 62.9
- O=CCC=NC[S]: O=CCC=NC[S-] | 57.2
- O=C[CH]C=NC[N+](=O)[O-]: O=C[CH-]C=NC[N+](=O)[O-] | 70.5
- O=C[CH]N=CCC1CC1: O=C[CH-]N=CCC1CC1 | 44.2